## Geometry and vibrations (computed, gas phase, Å, at the energy minimum)

### F[C@@H]1C=C[C@H](F)C=C1, C6H6F2

14
C6H6F2
C 1.4730 -0.0245 0.0152
C 0.6733 1.1249 0.5314
C -1.4577 -0.0923 0.1930
C 0.6491 -1.0535 -0.6846
F 2.4333 0.4613 -0.8766
H 1.1936 -1.7903 -1.2590
C -0.6783 -1.0852 -0.6031
H -1.9044 -0.5744 1.0670
H -1.2530 -1.8472 -1.1111
C -0.6542 1.0929 0.6139
H 1.2343 1.9907 0.8552
H 2.0392 -0.4848 0.8298
F -2.5364 0.3506 -0.5781
H -1.2118 1.9318 1.0070

Harmonic vibrations (cm^-1): 67, 223, 284, 336, 386, 491, 515, 578, 644, 730, 756, 918, 940, 943, 994, 1004, 1047, 1049, 1074, 1128, 1176, 1209, 1338, 1352, 1358, 1392, 1425, 1446, 1691, 1738, 3031, 3033, 3184, 3185, 3202, 3204
Zero-point energy: 67.3 kcal/mol
Entropy at 298.15 K (vibrations below 60 cm^-1 counted as 60): 337.2 J/(mol K)
Rotational constants (GHz): 4.371, 1.467, 1.215

### F[C@@H]1C=C[C@@H](F)C=C1, C6H6F2

14
C6H6F2
H -1.0775 2.1895 0.5326
C 0.6073 -1.2505 -0.2736
C -0.6069 1.2507 0.2738
H -0.0222 1.8805 -1.6440
H -1.7180 -0.0448 1.5364
H 1.7186 0.0456 -1.5362
C -0.0242 1.0845 -0.9116
H 0.0203 -1.8814 1.6432
C 0.0242 -1.0845 0.9117
F 0.1172 -0.6507 -2.4955
C -0.6729 0.1736 1.3016
C 0.6735 -0.1733 -1.3012
F -0.1163 0.6505 2.4958
H 1.0769 -2.1899 -0.5330

Harmonic vibrations (cm^-1): 58, 202, 236, 381, 444, 461, 478, 565, 692, 750, 765, 896, 927, 962, 991, 1007, 1045, 1050, 1056, 1138, 1182, 1215, 1335, 1354, 1372, 1416, 1436, 1451, 1695, 1735, 3039, 3039, 3179, 3180, 3197, 3199
Zero-point energy: 67.4 kcal/mol
Entropy at 298.15 K (vibrations below 60 cm^-1 counted as 60): 338.9 J/(mol K)
Rotational constants (GHz): 4.587, 1.471, 1.198

### FC(F)(F)c1ccc([C@@H]2C=C[C@@H](F)C=C2)cc1, C13H10F4

27
C13H10F4
C -3.0668 3.0121 0.8851
H -3.1357 1.6940 -1.4685
H -0.8777 2.0575 2.1484
C -0.1683 0.5982 0.7430
C -1.0330 1.5861 1.1889
C -2.1023 1.9780 0.3879
F -3.6185 3.7052 -0.1172
C -1.4345 0.3926 -1.2875
H 2.0869 0.3212 -1.7969
C 0.5614 -2.2761 -0.0662
C 3.0549 -1.0194 -0.5126
C 1.9840 -0.5312 -1.1368
F 3.8642 -3.1771 -0.0508
H 0.2476 -1.4030 -1.9629
C -0.3603 -0.0080 -0.4989
H 4.0312 -0.5815 -0.6721
C 1.6312 -2.7666 0.5581
H -1.5905 -0.0692 -2.2536
F -2.4798 3.8919 1.7038
H -0.4071 -2.7381 0.0801
F -4.0763 2.4568 1.5732
C -2.3071 1.3828 -0.8496
H 1.5447 -3.6335 1.1996
H 0.6678 0.2931 1.3587
C 0.5990 -1.0838 -0.9753
C 2.9940 -2.1792 0.4212
H 3.3909 -1.9028 1.4011

Harmonic vibrations (cm^-1): 10, 21, 32, 55, 113, 129, 165, 240, 263, 283, 323, 402, 410, 418, 429, 468, 475, 533, 572, 585, 594, 612, 643, 695, 733, 748, 775, 790, 855, 856, 870, 912, 931, 973, 974, 991, 991, 1006, 1035, 1036, 1039, 1091, 1126, 1130, 1177, 1182, 1204, 1205, 1216, 1222, 1262, 1338, 1346, 1348, 1356, 1358, 1385, 1431, 1444, 1452, 1556, 1630, 1666, 1688, 1730, 3011, 3040, 3165, 3166, 3180, 3182, 3189, 3190, 3210, 3210
Zero-point energy: 125.9 kcal/mol
Entropy at 298.15 K (vibrations below 60 cm^-1 counted as 60): 500.9 J/(mol K)
Rotational constants (GHz): 1.518, 0.177, 0.173

### F[C@@H]1C=C[C@H](c2ccc(Cl)cc2)C=C1, C12H10ClF

24
C12H10ClF
C 2.5691 0.3695 0.9045
H -3.1194 -2.7225 -1.3224
Cl -3.2015 -1.4217 -3.8410
C -2.2311 -1.1259 -2.4380
H -1.7275 -2.2986 0.6842
H 2.8715 1.8903 2.3721
H -0.0992 -1.1132 1.7937
H 3.6005 0.1813 0.6377
C 1.6381 -0.5644 0.7147
C 2.2695 1.7115 1.4783
C 0.1854 -0.3747 1.0366
C -0.1043 0.9941 1.5777
C -2.3925 -1.9241 -1.3162
H 1.9142 -1.5217 0.2897
H 0.1994 0.9428 -1.3338
H 0.5523 2.9078 2.1425
F 2.6914 2.6904 0.5590
C -0.5267 0.1398 -1.3291
C -1.3021 -0.0918 -2.4560
C 0.8243 1.9303 1.7671
H -1.1933 0.5174 -3.3408
H -1.1415 1.2116 1.8014
C -0.6703 -0.6497 -0.1874
C -1.6064 -1.6783 -0.1944

Harmonic vibrations (cm^-1): 26, 28, 68, 126, 173, 232, 272, 290, 341, 359, 415, 422, 472, 549, 549, 568, 575, 642, 708, 731, 754, 757, 840, 846, 871, 924, 929, 962, 971, 985, 999, 1005, 1030, 1035, 1037, 1119, 1121, 1125, 1183, 1197, 1215, 1218, 1254, 1314, 1344, 1345, 1346, 1385, 1432, 1436, 1450, 1529, 1622, 1644, 1688, 1731, 3012, 3044, 3164, 3165, 3177, 3179, 3188, 3190, 3212, 3213
Zero-point energy: 116.8 kcal/mol
Entropy at 298.15 K (vibrations below 60 cm^-1 counted as 60): 452.6 J/(mol K)
Rotational constants (GHz): 1.658, 0.267, 0.251

### F[C@@H]1C=C[C@@H](c2ccc(Cl)cc2)C=C1, C12H10ClF

24
C12H10ClF
H 0.4220 0.6763 3.5777
C 1.6706 -0.7138 -2.8088
C -0.1137 0.2902 2.7206
C 0.3962 0.9759 -1.0046
H -2.1737 -1.1459 -0.2756
C 1.1143 -1.2224 -1.6386
C 0.5308 -0.3718 1.7606
C 0.9447 1.5004 -2.1662
C -0.1381 -0.9442 0.5466
H 1.1826 -2.2838 -1.4375
C 1.5792 0.6461 -3.0609
H 0.0482 -2.0241 0.5394
F -2.1475 -0.0007 3.8634
C 0.4737 -0.3891 -0.7273
H -0.0999 1.6343 -0.3032
H -3.3439 0.0520 1.4742
Cl 2.2669 1.2938 -4.5121
C -1.6229 -0.7336 0.5610
H 0.8856 2.5567 -2.3826
H 1.6026 -0.5111 1.8294
H -1.7922 1.6081 2.7495
H 2.1673 -1.3617 -3.5154
C -2.2696 -0.0687 1.5173
C -1.5831 0.5370 2.6930

Harmonic vibrations (cm^-1): 23, 34, 64, 121, 160, 211, 286, 305, 330, 383, 415, 458, 463, 476, 541, 572, 614, 640, 710, 727, 757, 768, 841, 843, 868, 912, 931, 962, 972, 982, 991, 1005, 1034, 1035, 1038, 1120, 1120, 1129, 1182, 1196, 1215, 1218, 1255, 1314, 1344, 1347, 1349, 1385, 1431, 1436, 1449, 1529, 1622, 1644, 1688, 1730, 3010, 3039, 3164, 3165, 3177, 3179, 3188, 3189, 3211, 3212
Zero-point energy: 116.8 kcal/mol
Entropy at 298.15 K (vibrations below 60 cm^-1 counted as 60): 453.6 J/(mol K)
Rotational constants (GHz): 2.119, 0.242, 0.237

### F[C@@H]1C=C[C@H](c2ccco2)C=C1, C10H9FO

21
C10H9FO
H 1.3461 -0.7188 4.2538
H -2.2793 -0.1920 0.3023
H -2.5602 -0.8518 -2.0131
C 0.2675 0.1099 1.2704
C 1.0618 -0.6379 3.2201
H 0.1260 1.4054 3.0074
C 1.2389 -1.5785 2.2625
H -0.6462 1.7781 0.4498
C -0.6830 0.0015 -2.7657
C 0.5583 0.6477 -2.2538
C -1.5216 0.0563 -0.4302
H -1.1382 0.6156 -3.5470
C -0.3198 0.7992 0.0811
H 1.6671 -2.5633 2.2644
C 0.7188 1.0115 -0.9834
H 1.6426 1.4795 -0.6672
C -1.6793 -0.3066 -1.7010
H 1.3451 0.8137 -2.9775
C 0.4248 0.4692 2.5698
O 0.7617 -1.1421 1.0667
F -0.3311 -1.1965 -3.4093

Harmonic vibrations (cm^-1): 34, 44, 106, 142, 287, 291, 318, 345, 484, 529, 558, 574, 611, 702, 724, 744, 753, 819, 833, 878, 894, 913, 930, 945, 974, 996, 1004, 1030, 1034, 1040, 1103, 1124, 1181, 1183, 1212, 1222, 1268, 1301, 1334, 1347, 1381, 1423, 1429, 1446, 1547, 1636, 1691, 1735, 3015, 3037, 3168, 3168, 3190, 3192, 3256, 3268, 3293
Zero-point energy: 103.9 kcal/mol
Entropy at 298.15 K (vibrations below 60 cm^-1 counted as 60): 410.7 J/(mol K)
Rotational constants (GHz): 2.309, 0.548, 0.530